Computed conformers of COC(=O)c1cccc(/C=C\C(=O)O)c1 (gas phase, atoms numbered as in the SMILES, hydrogens last, from a machine-learned potential, ±0.1 kcal/mol):

conformer,shape,relative energy (kcal/mol)
1,C1-O2-C3-O4 0°; O2-C3-C5-C6 -1°; C8-C9-C10-C11 27°; C10-C11-C12-O13 0°; C11-C12-O14-H24 -179°,0.00
2,C1-O2-C3-O4 0°; O2-C3-C5-C6 -179°; C8-C9-C10-C11 1°; C10-C11-C12-O13 2°; C11-C12-O14-H24 -180°,0.01
3,C1-O2-C3-O4 -1°; O2-C3-C5-C6 174°; C8-C9-C10-C11 147°; C10-C11-C12-O13 -4°; C11-C12-O14-H24 179°,0.38
4,C1-O2-C3-O4 0°; O2-C3-C5-C6 7°; C8-C9-C10-C11 -143°; C10-C11-C12-O13 8°; C11-C12-O14-H24 -179°,0.69
5,C1-O2-C3-O4 0°; O2-C3-C5-C6 -179°; C8-C9-C10-C11 142°; C10-C11-C12-O13 153°; C11-C12-O14-H24 -180°,1.12